# Reaction energies (computed, isolated molecules, 298.15 K, ±0.03 eV)

| reaction | type | ΔH (eV) | Gibbs energy of reaction (eV) |
| --- | --- | --- | --- |
| NS(=O)(=O)C1CNOC1 + chlorine, ClCl → NS(=O)(=O)C1CONC1Cl + hydrogen chloride, Cl | chlorination of a saturated carbon | -1.309 | -1.268 |
| NS(=O)(=O)C1CNOC1 + chlorine, ClCl → NS(=O)(=O)C1(Cl)CNOC1 + hydrogen chloride, Cl | chlorination of a saturated carbon | -1.127 | -1.096 |
| CC(C)c1cccc(CCBr)c1 + nitric acid, O[N+](=O)[O-] → CC(C)c1ccc([N+](=O)[O-])c(CCBr)c1 + water, O | nitration of the aromatic ring with nitric acid | -1.241 | -1.139 |
| CC(C)c1cccc(CCBr)c1 + methane, C → propane, CCC + Cc1cccc(CCBr)c1 | exchange of groups with methane | 0.167 | 0.053 |
| CC(C)c1cccc(CCBr)c1 → C=Cc1cccc(C(C)C)c1 + hydrogen bromide, Br | loss of hydrogen bromide | 0.662 | 0.203 |
| CC(C)c1cccc(CCBr)c1 + chlorine, ClCl → CC(C)c1ccc(Cl)c(CCBr)c1 + hydrogen chloride, Cl | chlorination of the aromatic ring | -1.306 | -1.249 |
| NC(F)C(=O)OCCl + water, O → NC(F)C(=O)OCO + hydrogen chloride, Cl | exchange of chlorine for hydroxyl | -0.140 | -0.096 |
| NC(F)C(=O)OCCl + chlorine, ClCl → NC(F)(Cl)C(=O)OCCl + hydrogen chloride, Cl | chlorination of a saturated carbon | -1.219 | -1.180 |
| NC(F)C(=O)OCCl + methane, C → CC(N)F + O=COCCl | exchange of groups with methane | 0.156 | 0.061 |
| NC(F)C(=O)OCCl + methane, C → CC(=O)OCCl + NCF | exchange of groups with methane | 0.041 | -0.089 |